## Proton affinities, computed (isolated molecules, 298.15 K, ±2 kJ/mol)

### NC(=O)COC(=O)NC[N+](=O)[O-]

ion formed: atom; proton affinity (kJ/mol)
NC(=[OH+])COC(=O)NC[N+](=O)[O-]: O; 879.2

### NCCNC(=O)OCBr

[NH3+]CCNC(=O)OCBr: N; 960.2

### NCCNC(=O)OCC(F)(F)F

[NH3+]CCNC(=O)OCC(F)(F)F: N; 947.0

### NCCNC(=O)OCC(N)=O

NC(=O)COC(=O)NCC[NH3+]: N; 995.1
NCCNC(=O)OCC(N)=[OH+]: O; 925.2

### NCCNC(=O)OCC1CC1

[NH3+]CCNC(=O)OCC1CC1: N; 972.7

### NCCNC(=O)OCCl

[NH3+]CCNC(=O)OCCl: N; 959.0